Conformers of O=[N+]([O-])/C=C\C=N/c1ccc([N+](=O)[O-])cc1 (computed, isolated molecules, atoms numbered as in the SMILES, hydrogens last, from a machine-learned potential, ±0.004 eV)

conformer	shape	energy above the lowest (eV)
1	O1-N2-C4-C5 -165°; C4-C5-C6-N7 -167°; C6-N7-C8-C9 62°; C10-C11-N12-O13 -1°	0.000
2	O1-N2-C4-C5 161°; C4-C5-C6-N7 174°; C6-N7-C8-C9 -67°; C10-C11-N12-O13 -1°	0.003